Relaxed molecules: calculated positions (Å); atoms in the order of the SMILES, hydrogens last

26
C9H15NO
C -2.64 1.57 0.51
C -1.64 0.49 0.92
C -2.35 -0.60 1.71
C -0.54 1.11 1.77
N -1.20 -0.14 -0.33
C 0.04 -0.15 -0.64
C 0.43 -0.79 -1.90
C 1.67 -0.90 -2.40
C 2.95 -0.46 -1.80
C 3.66 -1.28 -0.81
O 3.00 -0.07 -0.43
H -2.15 2.36 -0.06
H -3.43 1.14 -0.11
H -3.10 2.02 1.40
H -1.66 -1.39 1.98
H -3.15 -1.03 1.11
H -2.78 -0.18 2.62
H 0.19 0.37 2.09
H -0.01 1.90 1.24
H -0.98 1.55 2.66
H 0.82 0.29 -0.03
H -0.40 -1.19 -2.47
H 1.78 -1.37 -3.36
H 3.56 0.16 -2.45
H 4.74 -1.24 -0.76
H 3.19 -2.18 -0.45

Bonds of each atom but hydrogen, with their lengths:
C1: C2 1.53, H12 1.09, H13 1.09, H14 1.10
C2: C1 1.53, C3 1.52, C4 1.52, N5 1.47
C3: C2 1.52, H15 1.08, H16 1.09, H17 1.09
C4: C2 1.52, H18 1.09, H19 1.09, H20 1.09
N5: C2 1.47, C6 1.28
C6: N5 1.28, C7 1.47, H21 1.08
C7: C6 1.47, C8 1.34, H22 1.08
C8: C7 1.34, C9 1.48, H23 1.07
C9: C8 1.48, C10 1.47, O11 1.43, H24 1.09
C10: C9 1.47, O11 1.43, H25 1.08, H26 1.08
O11: C9 1.43, C10 1.43

Double bonds: N5=C6, C7=C8

N5=C6 E: C2 and C7 on opposite sides
C7=C8 Z: C6 and C9 on the same side

SMILES: CC(C)(C)/N=C/C=C\[C@@H]1CO1

---

21
C10H6N2O3
N -1.59 4.66 -1.85
C -1.30 3.65 -1.38
C -0.93 2.39 -0.79
C -1.76 1.80 0.16
C -1.40 0.59 0.74
C -0.21 -0.04 0.38
C 0.18 -1.32 0.99
C -0.70 -2.02 1.69
O -1.46 -2.62 2.31
C 1.53 -1.93 0.78
N 1.64 -2.60 -0.58
O 0.78 -3.41 -0.87
O 2.59 -2.29 -1.28
C 0.62 0.56 -0.58
C 0.26 1.77 -1.15
H -2.68 2.28 0.45
H -2.05 0.15 1.48
H 2.32 -1.20 0.80
H 1.73 -2.73 1.49
H 1.53 0.08 -0.90
H 0.90 2.23 -1.89

Bonds of each atom but hydrogen, with their lengths:
N1: C2 1.15
C2: N1 1.15, C3 1.44
C3: C2 1.44, C4 1.39, C15 1.39
C4: C3 1.39, C5 1.39, H16 1.08
C5: C4 1.39, C6 1.39, H17 1.08
C6: C5 1.39, C7 1.47, C14 1.40
C7: C6 1.47, C8 1.32, C10 1.50
C8: C7 1.32, O9 1.15
O9: C8 1.15
C10: C7 1.50, N11 1.52, H18 1.08, H19 1.09
N11: C10 1.52, O12 1.22, O13 1.22
O12: N11 1.22
O13: N11 1.22
C14: C6 1.40, C15 1.39, H20 1.08
C15: C3 1.39, C14 1.39, H21 1.08

Double bonds: C7=C8, C8=O9, N11=O12
Triple bond: N1#C2
Aromatic bonds: C3:C4, C3:C15, C4:C5, C5:C6, C6:C14, C14:C15

SMILES: N#Cc1ccc(C(=C=O)C[N+](=O)[O-])cc1

---

14
C3H8BrNO
N -0.66 1.31 1.04
C 0.56 0.65 0.89
Br 0.78 -0.96 2.17
C 0.83 0.16 -0.51
C -0.07 -0.95 -1.02
O -1.42 -0.47 -1.04
H -1.43 0.79 0.65
H -0.84 1.63 1.98
H 1.38 1.27 1.26
H 0.74 1.02 -1.17
H 1.86 -0.20 -0.56
H 0.25 -1.23 -2.02
H 0.01 -1.82 -0.36
H -1.99 -1.20 -1.29

Bonds of each atom but hydrogen, with their lengths:
N1: C2 1.40, H7 1.01, H8 1.01
C2: N1 1.40, Br3 2.07, C4 1.51, H9 1.09
Br3: C2 2.07
C4: C2 1.51, C5 1.52, H10 1.09, H11 1.09
C5: C4 1.52, O6 1.43, H12 1.09, H13 1.09
O6: C5 1.43, H14 0.96

C2 [C@@H]: H9, Br3, C4 clockwise seen from N1

SMILES: N[C@@H](Br)CCO

---

22
C10H12
C 4.16 0.43 0.70
C 2.79 -0.01 0.30
C 1.67 0.66 0.59
C 0.30 0.28 0.22
C -0.73 1.20 0.42
C -2.04 0.89 0.07
C -2.37 -0.34 -0.48
C -3.79 -0.68 -0.83
C -1.34 -1.26 -0.68
C -0.03 -0.96 -0.33
H 4.64 -0.31 1.34
H 4.12 1.37 1.25
H 4.80 0.57 -0.17
H 2.73 -0.94 -0.27
H 1.76 1.59 1.14
H -0.50 2.16 0.84
H -2.82 1.63 0.23
H -3.84 -1.48 -1.57
H -4.32 0.18 -1.23
H -4.34 -1.02 0.05
H -1.57 -2.23 -1.10
H 0.74 -1.71 -0.49

Bonds of each atom but hydrogen, with their lengths:
C1: C2 1.49, H11 1.09, H12 1.09, H13 1.09
C2: C1 1.49, C3 1.34, H14 1.09
C3: C2 1.34, C4 1.47, H15 1.08
C4: C3 1.47, C5 1.40, C10 1.40
C5: C4 1.40, C6 1.39, H16 1.07
C6: C5 1.39, C7 1.39, H17 1.09
C7: C6 1.39, C8 1.50, C9 1.40
C8: C7 1.50, H18 1.09, H19 1.09, H20 1.09
C9: C7 1.40, C10 1.39, H21 1.08
C10: C4 1.40, C9 1.39, H22 1.09

Double bond: C2=C3
Aromatic bonds: C4:C5, C4:C10, C5:C6, C6:C7, C7:C9, C9:C10

C2=C3 E: C1 and C4 on opposite sides

SMILES: C/C=C/c1ccc(C)cc1